**Bonds broken and formed, calculated (gas phase, 298.15 K, bond dissociation enthalpies in kcal/mol, ±0.6 kcal/mol)**

CC(=O)OC1CC(C#N)OC1=O + hydrogen bromide (Br) → CC(=O)Br + N#CC1CC(O)C(=O)O1; broken C-O in CC(=O)OC1CC(C#N)OC1=O 100.6, Br-H in hydrogen bromide (Br) 87.2; formed C-Br in CC(=O)Br 69.3, O-H in N#CC1CC(O)C(=O)O1 109.2; ΔH 187.8 - 178.5 = 9.3 kcal/mol

CC(=O)OC1CC(C(=O)O)C(=O)O1 + hydrogen peroxide (OO) → peracetic acid (CC(=O)OO) + O=C(O)C1CC(O)OC1=O; broken O-C in CC(=O)OC1CC(C(=O)O)C(=O)O1 91.9, O-O in hydrogen peroxide (OO) 50.1; formed O-O in peracetic acid (CC(=O)OO) 45.8, C-O in O=C(O)C1CC(O)OC1=O 102.0; ΔH 142.0 - 147.8 = -5.8 kcal/mol